Computed bond dissociation enthalpy by substituent (isolated molecules, 298.15 K, from a machine-learned potential, ±0.5 kcal/mol):

substituent: molecule, product, bond dissociation enthalpy (kcal/mol)
H: CSCCN, CSCC[NH] + [H], 100.4
hydroxymethyl: CSCC(N)CO, CSCC([NH])CO + [H], 100.7
allyl: C=CCC(N)CSC, C=CCC([NH])CSC + [H], 100.8
4-chlorophenyl: CSCC(N)c1ccc(Cl)cc1, CSCC([NH])c1ccc(Cl)cc1 + [H], 101.6
propynyl: CC#CC(N)CSC, CC#CC([NH])CSC + [H], 101.8
2-oxopropyl: CSCC(N)CC(C)=O, CSCC([NH])CC(C)=O + [H], 101.8
cyanomethyl: CSCC(N)CC#N, CSCC([NH])CC#N + [H], 102.3
hydroxy: CSCC(N)O, CSCC([NH])O + [H], 102.5
methylsulfonyl: CSCC(N)S(C)(=O)=O, CSCC([NH])S(C)(=O)=O + [H], 103.4